Calculated effects of one substituent (gas phase, 298.15 K, ±0.02 eV)

Bond dissociation enthalpy:

| substituent | molecule | product | bond dissociation enthalpy (eV) |
| --- | --- | --- | --- |
| aminomethyl | COC(CN)(CBr)OC | [CH2]OC(CN)(CBr)OC + [H] | 4.146 |
| benzyl | COC(CBr)(Cc1ccccc1)OC | [CH2]OC(CBr)(Cc1ccccc1)OC + [H] | 4.171 |
| propynyl | CC#CC(CBr)(OC)OC | [CH2]OC(C#CC)(CBr)OC + [H] | 4.219 |
| methylsulfonyl | COC(CBr)(OC)S(C)(=O)=O | [CH2]OC(CBr)(OC)S(C)(=O)=O + [H] | 4.251 |
| H | COC(CBr)OC | [CH2]OC(CBr)OC + [H] | 4.278 |
| nitro | COC(CBr)(OC)[N+](=O)[O-] | [CH2]OC(CBr)(OC)[N+](=O)[O-] + [H] | 4.326 |

Deprotonation enthalpy:

| substituent | molecule | product | deprotonation enthalpy (eV) |
| --- | --- | --- | --- |
| nitro | CC(=O)C(C)C[N+](=O)[O-] | CC(=O)C(C)[CH-][N+](=O)[O-] | 15.051 |
| formyl | CC(=O)C(C)CC=O | CC(=O)C(C)[CH-]C=O | 15.312 |
| acetyl | CC(=O)CC(C)C(C)=O | CC(=O)[CH-]C(C)C(C)=O | 15.434 |
| carboxy | CC(=O)C(C)CC(=O)O | CC(=O)C(C)[CH-]C(=O)O | 15.541 |
| methylsulfonyl | CC(=O)C(C)CS(C)(=O)=O | CC(=O)C(C)[CH-]S(C)(=O)=O | 15.596 |
| methoxycarbonyl | COC(=O)CC(C)C(C)=O | COC(=O)[CH-]C(C)C(C)=O | 15.797 |
| cyano | CC(=O)C(C)CC#N | CC(=O)C(C)[CH-]C#N | 15.865 |
| carbamoyl | CC(=O)C(C)CC(N)=O | CC(=O)C(C)[CH-]C(N)=O | 15.912 |

Proton affinity:

| substituent | molecule | product | proton affinity (eV) |
| --- | --- | --- | --- |
| nitro | O=[N+]([O-])c1cnccc1Br | O=[N+]([O-])c1c[nH+]ccc1Br | 9.000 |
| cyano | N#Cc1cnccc1Br | N#Cc1c[nH+]ccc1Br | 9.021 |
| trifluoromethyl | FC(F)(F)c1cnccc1Br | FC(F)(F)c1c[nH+]ccc1Br | 9.199 |
| methylsulfonyl | CS(=O)(=O)c1cnccc1Br | CS(=O)(=O)c1c[nH+]ccc1Br | 9.274 |
| fluoro | Fc1cnccc1Br | Fc1c[nH+]ccc1Br | 9.284 |
| formyl | O=Cc1cnccc1Br | O=Cc1c[nH+]ccc1Br | 9.315 |
| chloro | Clc1cnccc1Br | Clc1c[nH+]ccc1Br | 9.335 |
| bromo | Brc1ccncc1Br | Brc1cc[nH+]cc1Br | 9.362 |
| carboxy | O=C(O)c1cnccc1Br | O=C(O)c1c[nH+]ccc1Br | 9.375 |
| acetyl | CC(=O)c1cnccc1Br | CC(=O)c1c[nH+]ccc1Br | 9.450 |
| ethynyl | C#Cc1cnccc1Br | C#Cc1c[nH+]ccc1Br | 9.471 |
| carbamoyl | NC(=O)c1cnccc1Br | NC(=O)c1c[nH+]ccc1Br | 9.473 |
| methoxycarbonyl | COC(=O)c1cnccc1Br | COC(=O)c1c[nH+]ccc1Br | 9.478 |
| mercapto | Sc1cnccc1Br | Sc1c[nH+]ccc1Br | 9.504 |
| H | Brc1ccncc1 | Brc1cc[nH+]cc1 | 9.506 |
| hydroxy | Oc1cnccc1Br | Oc1c[nH+]ccc1Br | 9.544 |
| methylthio | CSc1cnccc1Br | CSc1c[nH+]ccc1Br | 9.551 |
| acetoxy | CC(=O)Oc1cnccc1Br | CC(=O)Oc1c[nH+]ccc1Br | 9.562 |
| vinyl | C=Cc1cnccc1Br | C=Cc1c[nH+]ccc1Br | 9.615 |
| methyl | Cc1cnccc1Br | Cc1c[nH+]ccc1Br | 9.648 |
| methoxy | COc1cnccc1Br | COc1c[nH+]ccc1Br | 9.672 |
| ethyl | CCc1cnccc1Br | CCc1c[nH+]ccc1Br | 9.689 |
| phenyl | Brc1ccncc1-c1ccccc1 | Brc1cc[nH+]cc1-c1ccccc1 | 9.693 |
| cyclopropyl | Brc1ccncc1C1CC1 | Brc1cc[nH+]cc1C1CC1 | 9.714 |
| hydroxymethyl | OCc1cnccc1Br | OCc1c[nH+]ccc1Br | 9.731 |
| isopropyl | CC(C)c1cnccc1Br | CC(C)c1c[nH+]ccc1Br | 9.736 |
| tert-butyl | CC(C)(C)c1cnccc1Br | CC(C)(C)c1c[nH+]ccc1Br | 9.758 |
| amino | Nc1cnccc1Br | Nc1c[nH+]ccc1Br | 9.765 |
| acetamido | CC(=O)Nc1cnccc1Br | CC(=O)Nc1c[nH+]ccc1Br | 9.780 |
| benzyl | Brc1ccncc1Cc1ccccc1 | Brc1cc[nH+]cc1Cc1ccccc1 | 9.792 |
| aminomethyl | NCc1cnccc1Br | NCc1c[nH+]ccc1Br | 9.793 |
| dimethylamino | CN(C)c1cnccc1Br | CN(C)c1c[nH+]ccc1Br | 9.807 |